## Heats of reaction, calculated (isolated molecules, 298.15 K, machine-learned potential, ±0.6 kcal/mol)

reaction	type	heat of reaction (kcal/mol)	Gibbs energy of reaction (kcal/mol)	log10 K
COC(N)(C#N)CC(=O)O + methane, C = acetonitrile, CC#N + COC(N)CC(=O)O	exchange of groups with methane	-1.1	-3.2	2.3
COC(N)(C#N)CC(=O)O + methane, C = hydrogen cyanide, C#N + COC(C)(N)CC(=O)O	exchange of groups with methane	3.4	3.7	-2.7
COC(N)(C#N)CC(=O)O + methylamine, CN = CNC(=O)CC(N)(C#N)OC + water, O	condensation of the acid with methylamine	-7.9	-7.4	5.4
COC(N)(C#N)CC(=O)O + methanol, CO = COC(=O)CC(N)(C#N)OC + water, O	esterification with methanol	-5.4	-4.0	3.0
COC(N)(C#N)CC(=O)O + chlorine, ClCl = N#CC(N)(CC(=O)O)OCCl + hydrogen chloride, Cl	chlorination of a saturated carbon	-28.4	-27.6	20.3
COC(N)(C#N)CC(=O)O + chlorine, ClCl = COC(N)(C#N)C(Cl)C(=O)O + hydrogen chloride, Cl	chlorination of a saturated carbon	-20.8	-20.0	14.6
COC(N)(C#N)CC(=O)O = COC(C)(N)C#N + carbon dioxide, O=C=O	loss of carbon dioxide	-8.0	-19.0	13.9
COC(N)(C#N)CC(=O)O + water, O = COC(N)(CC(=O)O)C(N)=O	addition of water to the C≡N bond	-21.6	-9.9	7.3
COC(N)(C#N)CC(C)C + water, O = COC(N)(CC(C)C)C(N)=O	addition of water to the C≡N bond	-21.6	-10.0	7.4
COC(N)(C#N)CC(C)C + chlorine, ClCl = COC(N)(C#N)CC(C)CCl + hydrogen chloride, Cl	chlorination of a saturated carbon	-29.2	-28.4	20.8
COC(N)(C#N)CC(C)C + methane, C = ethane, CC + CCCC(N)(C#N)OC	exchange of groups with methane	2.6	1.1	-0.8
COC(N)(C#N)CC(C)C + chlorine, ClCl = CC(C)CC(N)(C#N)OCCl + hydrogen chloride, Cl	chlorination of a saturated carbon	-30.8	-29.9	21.9
COC(N)(C#N)CC(C)C + methane, C = CCC(C)C + COC(N)C#N	exchange of groups with methane	6.3	3.4	-2.5